Geometry and vibrations (calculated, isolated molecules, Å, at the energy minimum)

CCC=C=CCO, C6H10O

17
C6H10O
C 0.2532 0.2658 2.0639
C -0.8453 1.2003 1.5885
C -1.2937 0.9494 0.1728
C -0.8364 -0.0059 -0.5958
C -0.3613 -0.9442 -1.3763
C 0.8389 -0.7433 -2.2565
O 1.8847 -1.6522 -1.9406
H 0.5362 0.4945 3.0897
H 1.1402 0.3611 1.4380
H -0.0718 -0.7729 2.0222
H -0.5113 2.2377 1.6627
H -1.7152 1.1193 2.2445
H -2.0531 1.6109 -0.2305
H -0.8239 -1.9247 -1.3911
H 0.5861 -0.9497 -3.2950
H 1.1769 0.2925 -2.1847
H 2.0957 -1.5385 -1.0117

Vibrational wavenumbers, cm⁻¹: 53, 73, 131, 170, 207, 279, 323, 361, 434, 534, 630, 712, 806, 854, 900, 930, 1014, 1058, 1084, 1103, 1108, 1153, 1205, 1293, 1297, 1357, 1372, 1413, 1422, 1462, 1493, 1503, 1510, 1514, 2022, 3031, 3038, 3042, 3061, 3103, 3116, 3126, 3144, 3153, 3836
Zero-point energy: 385.4 kJ/mol
Entropy at 298.15 K (vibrations below 60 cm^-1 counted as 60): 381.7 J/(mol K)
Rotational constants (GHz): 4.992, 1.262, 1.076

C=Cc1cccc(C(=O)Cc2ccccc2)c1, C16H14O

31
C16H14O
C 1.2757 -2.4161 1.9327
C 1.1160 -3.0181 0.7504
C 0.5184 -2.4091 -0.4455
C 0.7557 -2.9725 -1.6998
C 0.2352 -2.3948 -2.8550
C -0.5370 -1.2477 -2.7709
C -0.8058 -0.6820 -1.5206
C -1.6577 0.5437 -1.4644
O -2.0247 1.0920 -2.4850
C -2.0397 1.1152 -0.1106
C -0.8731 1.8078 0.5562
C -0.0914 2.7136 -0.1613
C 0.9799 3.3570 0.4468
C 1.2837 3.1043 1.7805
C 0.5073 2.2064 2.5038
C -0.5635 1.5623 1.8927
C -0.2845 -1.2672 -0.3714
H 0.9775 -1.3895 2.1001
H 1.7304 -2.9399 2.7600
H 1.4708 -4.0354 0.6293
H 1.3636 -3.8654 -1.7707
H 0.4351 -2.8437 -3.8174
H -0.9504 -0.7785 -3.6517
H -2.8452 1.8249 -0.2954
H -2.4203 0.3258 0.5381
H -0.3244 2.9132 -1.1996
H 1.5779 4.0553 -0.1216
H 2.1180 3.6040 2.2518
H 0.7335 2.0072 3.5420
H -1.1666 0.8641 2.4602
H -0.4944 -0.8370 0.5965

Vibrational wavenumbers, cm⁻¹: 22, 25, 45, 78, 95, 124, 146, 204, 216, 277, 307, 371, 410, 418, 430, 460, 472, 473, 540, 560, 609, 630, 663, 701, 709, 716, 735, 772, 820, 851, 863, 880, 915, 929, 933, 947, 957, 991, 1006, 1008, 1014, 1017, 1018, 1051, 1055, 1077, 1102, 1109, 1169, 1175, 1183, 1202, 1220, 1225, 1295, 1299, 1321, 1335, 1342, 1350, 1369, 1458, 1467, 1479, 1490, 1520, 1533, 1624, 1632, 1651, 1652, 1681, 1735, 3058, 3113, 3147, 3156, 3164, 3175, 3176, 3186, 3196, 3197, 3208, 3212, 3214, 3242
Zero-point energy: 661.5 kJ/mol
Entropy at 298.15 K (vibrations below 60 cm^-1 counted as 60): 506.2 J/(mol K)
Rotational constants (GHz): 0.647, 0.372, 0.271